Deprotonation enthalpy by substituent, computed (isolated molecules, 298.15 K, from a machine-learned potential, ±2 kJ/mol)

substituent	molecule	product	deprotonation enthalpy (kJ/mol)
cyclopropyl	O=C(COO)CC1CC1	O=C([CH-]C1CC1)COO	1456
isopropyl	CC(C)CC(=O)COO	CC(C)[CH-]C(=O)COO	1461
chloro	O=C(CCl)COO	O=C([CH-]Cl)COO	1425
trifluoromethyl	O=C(COO)CC(F)(F)F	O=C([CH-]C(F)(F)F)COO	1446
vinyl	C=CCC(=O)COO	C=C[CH-]C(=O)COO	1420
phenyl	O=C(COO)Cc1ccccc1	O=C([CH-]c1ccccc1)COO	1406
H	CC(=O)COO	[CH2-]C(=O)COO	1470
methylsulfonyl	CS(=O)(=O)CC(=O)COO	CS(=O)(=O)[CH-]C(=O)COO	1377